**Heats of reaction, calculated (gas phase, 298.15 K, ±0.02 eV)**

reaction: type | heat of reaction (eV) | Gibbs energy of reaction (eV) | log10 K
NCC(=O)CCl + O → NCC(O)(O)CCl: hydration of the carbonyl group | -0.493 | 0.068 | -1.2
NCC(=O)CCl + CO → COC(O)(CN)CCl: addition of methanol to the carbonyl group | -0.598 | 0.011 | -0.2
NCC(=O)CF + ClCl → NCC(=O)C(F)Cl + Cl: chlorination of a saturated carbon | -1.218 | -1.186 | 20.0
NCC(=O)CF + CN → CN=C(CN)CF + O: imine formation with methylamine | -0.005 | 0.049 | -0.8
NCCC(=O)CCl + ClCl → NCCC(=O)C(Cl)Cl + Cl: chlorination of a saturated carbon | -1.087 | -1.053 | 17.8
NCCC(=O)CCl + C#N → N#CC(O)(CCl)CCN: addition of hydrogen cyanide to the carbonyl group | -0.637 | -0.106 | 1.8
NCCC(=O)CF + ClCl → NC(Cl)CC(=O)CF + Cl: chlorination of a saturated carbon | -1.513 | -1.472 | 24.9
NCCC(=O)CF + CN → CN=C(CF)CCN + O: imine formation with methylamine | 0.017 | 0.069 | -1.2
NCCC(=O)S + C → CCCN + O=CS: exchange of groups with methane | 0.493 | 0.399 | -6.7
NCCC(=O)S + ClCl → NC(Cl)CC(=O)S + Cl: chlorination of a saturated carbon | -1.484 | -1.442 | 24.4
NCCC=O + C → C=O + CCCN: exchange of groups with methane | 0.524 | 0.457 | -7.7
NCCC=O + CN → CN=CCCN + O: imine formation with methylamine | -0.209 | -0.148 | 2.5